Computed vibrations (isolated molecules, harmonic)

**CCNC(=O)c1cccc(N)c1, C9H12N2O**

Vibrational wavenumbers, cm⁻¹: 42, 59, 90, 136, 174, 225, 226, 288, 296, 318, 389, 419, 439, 474, 490, 536, 575, 634, 675, 698, 749, 768, 810, 838, 893, 909, 916, 946, 983, 1014, 1070, 1092, 1116, 1138, 1166, 1178, 1189, 1268, 1317, 1340, 1350, 1352, 1396, 1417, 1483, 1493, 1500, 1513, 1527, 1559, 1636, 1654, 1671, 1728, 3042, 3068, 3111, 3126, 3140, 3174, 3188, 3188, 3204, 3568, 3652, 3671
Zero-point energy: 126.2 kcal/mol
Entropy at 298.15 K (vibrations below 60 cm^-1 counted as 60): 445.8 J/(mol K)
Rotational constants (GHz): 2.181, 0.482, 0.420

**COc1cc([N+](=O)[O-])c(C(C)(C)C)o1, C9H13NO4**

Vibrational wavenumbers, cm⁻¹: 32, 69, 99, 152, 152, 168, 172, 212, 223, 249, 276, 283, 303, 312, 344, 371, 397, 433, 434, 498, 604, 640, 661, 708, 723, 757, 786, 825, 863, 955, 957, 972, 999, 1047, 1059, 1090, 1093, 1147, 1189, 1191, 1232, 1246, 1260, 1306, 1331, 1375, 1399, 1403, 1433, 1449, 1478, 1484, 1495, 1499, 1503, 1508, 1515, 1516, 1531, 1569, 1617, 1676, 3037, 3038, 3039, 3046, 3108, 3110, 3111, 3125, 3130, 3154, 3155, 3179, 3304
Zero-point energy: 137.0 kcal/mol
Entropy at 298.15 K (vibrations below 60 cm^-1 counted as 60): 488.3 J/(mol K)
Rotational constants (GHz): 0.903, 0.578, 0.383

**CS(=O)(=O)[C@H]1CCC[C@@H]1C(N)=O, C7H13NO3S**

Vibrational wavenumbers, cm⁻¹: 49, 59, 82, 145, 170, 193, 204, 255, 272, 318, 326, 365, 405, 428, 499, 512, 543, 601, 619, 658, 719, 765, 805, 856, 884, 931, 938, 946, 971, 982, 987, 1055, 1092, 1098, 1136, 1165, 1171, 1198, 1239, 1267, 1293, 1301, 1325, 1342, 1349, 1353, 1357, 1371, 1412, 1462, 1463, 1482, 1498, 1512, 1645, 1762, 3051, 3056, 3061, 3062, 3065, 3074, 3111, 3120, 3140, 3168, 3176, 3548, 3707
Zero-point energy: 130.3 kcal/mol
Entropy at 298.15 K (vibrations below 60 cm^-1 counted as 60): 456.6 J/(mol K)
Rotational constants (GHz): 1.245, 0.703, 0.533